Calculated geometry (gas phase, Å, at the energy minimum):

19
C4H5F3N4O2S
N -1.4877 -0.8276 -1.6930
F -1.8047 -1.6383 1.8959
N -2.2331 1.4808 -1.9950
H 0.0427 -1.5480 0.3510
O 1.2195 0.9444 0.3571
C 1.5659 0.7448 -0.9629
F -1.5280 0.3884 1.2522
C -0.9135 -0.6500 1.8573
O 0.7267 -0.2391 -1.5907
H 1.5498 0.1808 2.1873
F -0.6549 -0.2513 3.1024
H 1.4684 1.6989 -1.4691
C 1.3767 -0.2021 1.1875
H 2.5639 0.3204 -1.0701
C -0.5593 0.1017 -1.7170
H 2.2421 -0.7760 0.8551
N -0.9458 1.4012 -1.8835
N 0.2531 -1.0951 1.2288
S -2.8820 -0.0340 -1.8933
SMILES: FC(F)(F)NCOCOc1nnsn1

16
C6H7NO2
H 0.1076 1.0010 0.7574
C -2.4938 0.1729 0.3938
O 3.3630 -0.8987 -0.7825
H 1.6152 0.8937 -1.3529
H -2.9018 -0.7410 0.8288
H 0.9547 -0.6869 -1.7006
C -1.2379 -0.1353 -0.3747
O 2.2012 -0.8470 1.1331
C 1.1868 0.0028 -0.8885
C 2.2691 -0.6187 -0.0438
H -1.3712 -0.8106 -1.2120
C -2.2916 1.1406 1.4701
C -0.0294 0.3407 -0.0906
H 4.0041 -1.2902 -0.1761
N -2.1161 1.9099 2.3143
H -3.2599 0.5667 -0.2757
SMILES: N#CC/C=C/CC(=O)O

16
C6H7NO2
C -0.7004 0.8321 0.7955
N 1.8306 -1.3117 1.4112
C -1.4383 -0.1510 -0.0660
O 0.8505 2.5952 0.8564
C -0.9353 -1.1866 -0.7405
C 0.3966 1.5874 0.0890
H 1.5733 3.0073 0.3670
O 0.8447 1.3470 -1.0012
C 0.5023 -1.6335 -0.8222
H -2.5050 0.0089 -0.1518
H -1.3874 1.5668 1.2110
H -0.2246 0.3443 1.6491
H 1.0186 -1.0800 -1.6074
H -1.6211 -1.7790 -1.3313
H 0.5421 -2.6913 -1.0789
C 1.2536 -1.4560 0.4201
SMILES: N#CC/C=C\CC(=O)O

14
C5H6N2O
C -1.0524 -0.2792 1.5153
C 1.5516 -0.6749 -1.1896
H 2.3553 -1.3184 -1.5220
H -0.4072 -0.3300 2.3972
N 1.3053 0.4048 -1.9435
H 1.0416 -1.8415 0.5477
H -1.5573 -1.2458 1.4262
H -1.8589 1.3455 0.9258
H 0.1013 2.0611 -2.1152
C 0.3175 1.1830 -1.5221
C 0.8291 -0.9661 -0.0487
C -0.1863 -0.0793 0.2983
O -1.9964 0.7430 1.6696
N -0.4433 0.9978 -0.4389
SMILES: OCc1ccncn1